# Calculated enthalpies of isomers (gas phase, 298.15 K)

## C7H8F3NO (±2 kJ/mol)

isomer                    relative enthalpy (kJ/mol)
CC(=O)N/C=C/C=C/C(F)(F)F  0
CC(=O)C/C=C/C=N/C(F)(F)F  49
CC(=O)NCC=C=CC(F)(F)F     84
N/C=C/C=C/C=C\OC(F)(F)F   100
C=C(C)/N=C/C=C/OC(F)(F)F  116
C=C(C)/C=C/C=N/OC(F)(F)F  197
C#C/C=C/N(C)COC(F)(F)F    208
C=CC/C=C/C=N/OC(F)(F)F    229

## C6H9BO4 (±0.9 kJ/mol)

isomer                  relative enthalpy (kJ/mol)
C=C/C=C(\B(O)O)C(=O)OC  0
C=C/C=C(/B(O)O)C(=O)OC  6

## C5H13NSi (±1.4 kJ/mol)

isomer                  relative enthalpy (kJ/mol)
C=C(C)C[C@@H](N)[SiH3]  0
CN(C)/C=C/C[SiH3]       26
C/C([SiH3])=C\N(C)C     30

## C15H21NS (±1.1 kJ/mol)

isomer                               relative enthalpy (kJ/mol)
c1ccc2c(c1)SCC[C@@H]1CNCCCC[C@H]21   0
c1ccc2c(c1)SCC[C@@H]1CNCCCC[C@@H]21  10

## C12H16BF3N2O4S (±1.4 kJ/mol)

isomer                                            relative enthalpy (kJ/mol)
O=C(N[C@@H]1NCC[C@@H](B(O)O)CCS1)c1occc1C(F)(F)F  0
O=C(N[C@@H]1NCC[C@H](B(O)O)CCS1)c1occc1C(F)(F)F   5

## C16H18ClNOS (±4 kJ/mol)

isomer                                           relative enthalpy (kJ/mol)
CO[C@@H]1C[C@@H](Cl)[C@H](SCc2ccc3ncccc3c2)C1    0
N#C[C@@H]1CS[C@@](C=O)(CCCc2ccccc2)[C@@H](Cl)C1  0

## C8H14OS (±0.8 kJ/mol)

isomer                    relative enthalpy (kJ/mol)
C1CS[C@@H]2COCC[C@H]2C1   0
C1CS[C@@H]2COCC[C@@H]2C1  10

## C6H7BO4S (±2 kJ/mol)

isomer                 relative enthalpy (kJ/mol)
COC(=O)c1cscc1B(O)O    0
CC(=O)Oc1ccc(B(O)O)s1  1